Bond dissociation enthalpy by substituent (calculated, gas phase, 298.15 K, ±0.6 kcal/mol):

substituent	molecule	product	bond dissociation enthalpy (kcal/mol)
fluoro	NC(F)C(=O)OCCc1ccccc1	NC(F)[C]=O + [O]CCc1ccccc1	101.0
methoxy	COC(N)C(=O)OCCc1ccccc1	COC(N)[C]=O + [O]CCc1ccccc1	100.0
methylthio	CSC(N)C(=O)OCCc1ccccc1	CSC(N)[C]=O + [O]CCc1ccccc1	102.2
hydroxymethyl	NC(CO)C(=O)OCCc1ccccc1	NC([C]=O)CO + [O]CCc1ccccc1	100.6
ethyl	CCC(N)C(=O)OCCc1ccccc1	CCC(N)[C]=O + [O]CCc1ccccc1	99.6
formyl	NC(C=O)C(=O)OCCc1ccccc1	NC([C]=O)C=O + [O]CCc1ccccc1	101.3
isopropyl	CC(C)C(N)C(=O)OCCc1ccccc1	CC(C)C(N)[C]=O + [O]CCc1ccccc1	100.4
nitro	NC(C(=O)OCCc1ccccc1)[N+](=O)[O-]	NC([C]=O)[N+](=O)[O-] + [O]CCc1ccccc1	103.1
cyano	N#CC(N)C(=O)OCCc1ccccc1	N#CC(N)[C]=O + [O]CCc1ccccc1	102.4
carbamoyl	NC(=O)C(N)C(=O)OCCc1ccccc1	NC(=O)C(N)[C]=O + [O]CCc1ccccc1	101.7
ethynyl	C#CC(N)C(=O)OCCc1ccccc1	C#CC(N)[C]=O + [O]CCc1ccccc1	100.4
acetoxy	CC(=O)OC(N)C(=O)OCCc1ccccc1	CC(=O)OC(N)[C]=O + [O]CCc1ccccc1	102.1
amino	NC(N)C(=O)OCCc1ccccc1	NC(N)[C]=O + [O]CCc1ccccc1	100.6
vinyl	C=CC(N)C(=O)OCCc1ccccc1	C=CC(N)[C]=O + [O]CCc1ccccc1	99.8
tert-butyl	CC(C)(C)C(N)C(=O)OCCc1ccccc1	CC(C)(C)C(N)[C]=O + [O]CCc1ccccc1	100.2
acetyl	CC(=O)C(N)C(=O)OCCc1ccccc1	CC(=O)C(N)[C]=O + [O]CCc1ccccc1	101.8
cyclopropyl	NC(C(=O)OCCc1ccccc1)C1CC1	NC([C]=O)C1CC1 + [O]CCc1ccccc1	100.3
methyl	CC(N)C(=O)OCCc1ccccc1	CC(N)[C]=O + [O]CCc1ccccc1	99.6
mercapto	NC(S)C(=O)OCCc1ccccc1	NC(S)[C]=O + [O]CCc1ccccc1	101.5
dimethylamino	CN(C)C(N)C(=O)OCCc1ccccc1	CN(C)C(N)[C]=O + [O]CCc1ccccc1	99.5
bromo	NC(Br)C(=O)OCCc1ccccc1	NC(Br)[C]=O + [O]CCc1ccccc1	102.4
chloro	NC(Cl)C(=O)OCCc1ccccc1	NC(Cl)[C]=O + [O]CCc1ccccc1	102.2
methylsulfonyl	CS(=O)(=O)C(N)C(=O)OCCc1ccccc1	CS(=O)(=O)C(N)[C]=O + [O]CCc1ccccc1	102.8
carboxy	NC(C(=O)O)C(=O)OCCc1ccccc1	NC([C]=O)C(=O)O + [O]CCc1ccccc1	101.4
H	NCC(=O)OCCc1ccccc1	NC[C]=O + [O]CCc1ccccc1	99.8
hydroxy	NC(O)C(=O)OCCc1ccccc1	NC(O)[C]=O + [O]CCc1ccccc1	102.4
methoxycarbonyl	COC(=O)C(N)C(=O)OCCc1ccccc1	COC(=O)C(N)[C]=O + [O]CCc1ccccc1	100.8
acetamido	CC(=O)NC(N)C(=O)OCCc1ccccc1	CC(=O)NC(N)[C]=O + [O]CCc1ccccc1	101.7
trifluoromethyl	NC(C(=O)OCCc1ccccc1)C(F)(F)F	NC([C]=O)C(F)(F)F + [O]CCc1ccccc1	101.4
aminomethyl	NCC(N)C(=O)OCCc1ccccc1	NCC(N)[C]=O + [O]CCc1ccccc1	100.0